Relaxed molecules, computed positions (Å). Atoms in the order of the SMILES, hydrogens last

atom x y z
N1 -1.374 -2.028 -0.709
C2 -1.061 -0.673 -0.725
C3 -0.151 -0.089 0.071
C4 0.589 -0.880 1.119
N5 -0.328 -1.649 1.977
C6 0.223 1.341 -0.073
C7 1.492 1.710 -0.807
C8 0.147 2.052 -1.391
H9 -1.239 -2.446 0.202
H10 -2.269 -2.250 -1.110
H11 -1.565 -0.088 -1.484
H12 1.252 -1.603 0.634
H13 1.227 -0.195 1.687
H14 -0.959 -1.014 2.449
H15 0.195 -2.136 2.694
H16 0.019 1.961 0.794
H17 2.037 0.902 -1.272
H18 2.097 2.513 -0.415
H19 -0.175 1.487 -2.252
H20 -0.156 3.087 -1.388

SMILES: N/C=C(\CN)C1CC1

atom x y z
C1 -0.470 -2.120 -0.119
O2 0.307 -0.966 0.116
C3 -0.124 0.122 -0.661
C4 0.651 1.330 -0.209
N5 0.301 1.674 1.206
O6 -0.885 1.734 1.487
O7 1.222 1.900 1.971
H8 -1.522 -1.936 0.113
H9 -0.388 -2.444 -1.160
H10 -0.088 -2.901 0.531
H11 -1.195 0.294 -0.530
H12 0.078 -0.049 -1.724
H13 1.720 1.156 -0.220
H14 0.393 2.206 -0.800

SMILES: COCC[N+](=O)[O-]

atom x y z
C1 -3.058 -0.626 2.896
C2 -2.338 -1.319 1.832
C3 -1.754 -1.917 0.960
C4 -1.012 -2.602 -0.098
N5 -0.290 -3.752 0.429
C6 -0.090 -1.649 -0.892
O7 0.877 -2.100 -1.483
N8 -0.467 -0.355 -0.927
C9 0.278 0.656 -1.649
C10 1.172 1.527 -0.758
C11 1.882 2.528 -1.664
C12 2.200 0.664 -0.035
C13 0.318 2.278 0.262
H14 -3.929 -1.200 3.205
H15 -2.416 -0.486 3.764
H16 -3.397 0.352 2.562
H17 -1.730 -2.971 -0.837
H18 0.233 -3.462 1.247
H19 0.399 -4.012 -0.269
H20 -1.225 -0.084 -0.325
H21 0.888 0.130 -2.382
H22 -0.431 1.293 -2.183
H23 2.498 2.015 -2.404
H24 2.531 3.180 -1.079
H25 1.163 3.156 -2.196
H26 2.857 1.289 0.572
H27 1.713 -0.054 0.625
H28 2.810 0.104 -0.744
H29 -0.428 2.902 -0.235
H30 0.942 2.928 0.876
H31 -0.196 1.589 0.933

SMILES: CC#C[C@H](N)C(=O)NCC(C)(C)C